Isomers (calculated, gas phase, 298.15 K, machine-learned potential, ±1 kJ/mol):

**C9H13BO2S**

| isomer | relative enthalpy (kJ/mol) |
| --- | --- |
| OB(O)[C@@H]1CC[C@H](c2cccs2)C1 | 0.0 |
| OB(O)[C@@H]1CC[C@@H](c2cccs2)C1 | 0.0 |

**C5H8ClF2N5O2**

| isomer | relative enthalpy (kJ/mol) |
| --- | --- |
| N[C@@H](Cl)O[C@@H](C(F)F)[C@@H](N)c1nnno1 | 0.0 |
| N[C@H](Cl)O[C@@H](C(F)F)[C@@H](N)c1nnno1 | 0.9 |
| N[C@@H](Cl)O[C@H](C(F)F)[C@@H](N)c1nnno1 | 6.5 |
| N[C@H](Cl)O[C@H](C(F)F)[C@@H](N)c1nnno1 | 10.6 |

**C3H10FOPSi**

| isomer | relative enthalpy (kJ/mol) |
| --- | --- |
| CP(C)CO[SiH2]F | 0.0 |
| CP(C)[SiH2]OCF | 176.5 |

**C17H19NO2S**

| isomer | relative enthalpy (kJ/mol) |
| --- | --- |
| COc1ccc2c(c1)SCCC[C@@H]2[C@@H](O)c1ccccn1 | 0.0 |
| COc1ccc2c(c1)SCCC[C@@H]2[C@H](O)c1ccccn1 | 3.4 |

**C6H12O2S**

| isomer | relative enthalpy (kJ/mol) |
| --- | --- |
| CC(C)[C@@H]1O[C@H]1[S@@](C)=O | 0.0 |
| CC(C)[C@@H]1O[C@H]1[S@](C)=O | 1.0 |
| CC(C)[C@@H]1O[C@@H]1[S@@](C)=O | 2.9 |
| CC(C)[C@@H]1O[C@@H]1[S@](C)=O | 9.0 |

**C14H13N**

| isomer | relative enthalpy (kJ/mol) |
| --- | --- |
| Nc1ccc(/C=C/c2ccccc2)cc1 | 0.0 |
| Nc1ccc(/C=C\c2ccccc2)cc1 | 12.8 |

**C8H13NO2S2**

| isomer | relative enthalpy (kJ/mol) |
| --- | --- |
| C=C[C@@H](S/C=C\NC(C)=O)[S@](C)=O | 0.0 |
| C=C[C@@H](S/C=C\NC(C)=O)[S@@](C)=O | 1.9 |
| C=C[C@@H](S/C=C/NC(C)=O)[S@](C)=O | 28.2 |
| C=C[C@@H](S/C=C/NC(C)=O)[S@@](C)=O | 29.5 |

**C5H11NO2**

| isomer | relative enthalpy (kJ/mol) |
| --- | --- |
| CNC(=O)CCOC | 0.0 |
| CO[C@@H](N)CC(C)=O | 21.8 |
| CCCNOC(C)=O | 94.0 |
| CCC[C@@H](C)[N+](=O)[O-] | 209.6 |
| CC(C)(C)CON=O | 217.5 |